## Calculated electron affinities of radicals (gas phase, 298.15 K, from a machine-learned potential, ±0.5 kcal/mol)

radical: anion | electron affinity (kcal/mol)
- FC(F)C1[N]CCO1: FC(F)C1[N-]CCO1 | 36.6
- C[C](C#N)OC(C)=O: CC(=O)O[C-](C)C#N | 38.9
- [CH2]C(=O)OC(C)C#N: [CH2-]C(=O)OC(C)C#N | 53.3
- N#Cc1cc([O])n[nH]1: N#Cc1cc([O-])n[nH]1 | 63.4
- N#CC1=CC(O)=N[N]1: N#Cc1cc(O)n[n-]1 | 80.3